# Computed geometry (gas phase, Å, at the energy minimum)

## CO[C@@H]1CN(CO)CCO1, C6H13NO3

23
C6H13NO3
H 1.5862 -3.2551 -0.8814
H -1.4555 -0.5352 -1.5910
O -0.4703 3.5690 -0.6139
H -1.7287 0.9321 1.0712
H 0.3358 -3.6681 0.3154
C 0.5703 -1.0375 -0.0271
H 1.8513 0.6372 0.3176
C 0.8140 0.3594 0.5014
C 0.1692 2.6522 0.2360
H -2.6598 -0.8611 -0.3242
O -0.7812 -1.4112 0.1569
O 1.3739 -1.9087 0.6795
C -1.4575 0.8981 0.0048
H -2.0977 1.5919 -0.5371
C 1.3252 -3.2350 0.1803
N -0.0663 1.2918 -0.1891
H 2.0573 -3.8055 0.7425
H -0.2364 2.8511 1.2358
H 0.7958 -1.0791 -1.1054
H -0.1683 3.3758 -1.5050
C -1.6484 -0.5096 -0.5127
H 1.2511 2.8081 0.2583
H 0.6402 0.3393 1.5871

Rotational constants (GHz): 3.097, 0.738, 0.629

## OCc1nccc(-c2ccco2)n1, C9H8N2O2

21
C9H8N2O2
H 0.0875 0.1649 -4.7549
O 0.8326 -1.5786 -2.0933
C 0.7978 -1.4116 -3.4385
C -0.1036 0.4066 -2.5260
O -1.1025 1.9601 3.7388
H -0.6894 1.1252 3.9946
C 0.5404 -1.2574 2.0735
C 0.6684 -1.4313 0.7106
N -0.0079 -0.1601 2.6078
N -0.3524 0.7075 0.4185
H -0.5669 1.3630 -2.3650
C 0.1977 -0.3949 -0.1002
H -0.4741 2.8656 2.0007
H 0.8824 -2.0130 2.7680
H 1.2047 -2.2167 -4.0211
H -2.0582 2.1021 1.9240
C -0.4277 0.7645 1.7470
H 1.1080 -2.3198 0.2864
C 0.2370 -0.2184 -3.7618
C -1.0520 2.0010 2.3377
C 0.2782 -0.4589 -1.5469

Rotational constants (GHz): 2.332, 0.431, 0.365

## C1CC[C@@H]2SCC[C@@H]2COC1, C9H16OS

27
C9H16OS
C -1.2890 -0.0839 -0.3106
H -2.0954 0.5904 -2.2126
H 1.3132 -0.2711 -0.9350
H 2.0826 2.2772 0.6406
H -2.7675 -1.7081 -2.1942
H -0.5211 -1.5416 1.1121
C -1.0131 1.3052 0.2484
H 1.6294 -1.9098 -0.4207
C 1.1709 -0.9702 -0.1128
H 0.3663 0.3995 2.3313
S -0.8965 -2.6110 -0.9779
C 1.3177 0.6933 1.8833
C -0.3320 -1.2256 0.0838
C -1.6925 -1.5409 -2.2269
H -1.7384 1.9963 -0.1902
C 1.1278 1.9492 1.0517
H 2.9425 -0.2396 0.8378
H -1.1715 1.3193 1.3287
H 1.9682 0.9542 2.7217
O 0.2811 1.7772 -0.0732
C 1.9200 -0.4880 1.1332
C -1.3496 -0.1103 -1.8350
H -0.3825 0.1802 -2.2452
H -2.2823 -0.3651 0.0584
H 1.9982 -1.3243 1.8325
H -1.3252 -1.8076 -3.2145
H 0.7388 2.7552 1.6852

Rotational constants (GHz): 1.735, 0.739, 0.581

## CN(C)COc1ccncn1, C7H11N3O

22
C7H11N3O
C 1.5549 1.8724 -0.5573
H 3.5939 0.2976 2.1514
C 1.1186 0.7328 0.1321
H -2.6597 -2.3423 -1.5804
H 0.9517 2.3168 -1.3331
O -0.0587 0.2136 -0.2079
H -1.5554 -1.0374 -2.0516
H 0.2629 -1.7507 0.3741
H -3.7704 -0.9364 0.0560
H -0.9142 -2.5862 -1.4696
H -2.8165 -0.1799 1.3352
C 3.0104 0.7585 1.3654
C -0.4917 -0.9822 0.5219
C -2.8175 -0.4620 0.2837
N -1.7439 -1.4093 0.0379
H 3.1844 3.2545 -0.6663
H -0.5531 -0.7225 1.5760
N 3.5322 1.8268 0.7869
H -2.7268 0.4463 -0.3223
N 1.8357 0.1717 1.0944
C 2.7771 2.3764 -0.1831
C -1.7138 -1.8584 -1.3433

Rotational constants (GHz): 3.286, 0.541, 0.513

## CC[C@@H]1NCCC[C@@H]2CCCS[C@@H]21, C11H21NS

34
C11H21NS
H -0.3361 -3.2360 -1.1326
C 0.6781 2.7740 -1.0209
H -1.2774 3.0899 -1.8970
H -0.1957 2.1345 -2.9065
C -0.5087 2.3181 -1.8792
C -0.3077 -2.1828 -1.4241
H -1.2916 -1.9315 -1.8258
H -0.5264 2.8394 0.7449
N -1.2235 -1.5642 0.7404
H 0.8428 -1.7431 0.3157
H -1.3005 0.8505 1.8841
H 0.6778 -0.9874 -2.9404
H 0.0676 1.4728 2.7942
C -0.9067 -1.7636 2.1476
H 0.9362 0.1930 -1.1588
S -1.3399 0.8388 -1.2119
H -1.8515 -1.7422 2.6933
C -0.2352 0.7051 2.0774
H -0.4409 -2.7409 2.3400
C 0.0149 -0.6722 2.6874
H -0.1111 -0.6351 3.7704
C 0.5448 0.9695 0.7889
H 1.1891 3.0094 1.0659
C 0.4615 2.4718 0.4557
H 1.5971 0.7226 0.9847
H -1.7932 -2.3289 0.4080
H 1.7532 -2.1108 -2.1009
H 1.0582 -0.9483 2.5163
C -0.0839 -1.3709 -0.1489
H 1.5942 2.2895 -1.3643
C 0.1320 0.1204 -0.4240
H 0.8226 3.8449 -1.1716
H 0.6134 -2.7041 -3.3060
C 0.7466 -1.9820 -2.5019

Rotational constants (GHz): 0.857, 0.686, 0.466

## CC(C)(C)c1ccc(Cl)c(/C=N\O)c1, C11H14ClNO

28
C11H14ClNO
H 0.1544 -2.4765 -1.0329
C 1.0386 2.9274 -1.4879
C 0.4083 0.7717 -0.3474
C 0.7620 -2.2140 -0.1665
H 1.1797 -1.9668 2.5264
H 1.4574 0.5369 -0.2788
C -1.8801 0.2318 0.0751
H -2.6465 -0.4226 0.4621
C -1.2176 -2.2620 1.3279
C -2.2712 1.4218 -0.5294
H -1.8696 -2.5573 0.5052
C 0.0507 1.9703 -0.9695
N 2.2139 2.7391 -1.9616
C -0.5339 -0.1115 0.1818
H 0.7558 3.9711 -1.5043
C 0.8264 -1.0526 2.0472
H 3.4479 1.4413 -2.4290
H -0.8243 -3.1705 1.7840
C -0.0554 -1.3997 0.8426
Cl -1.8539 3.7486 -1.7919
H -3.3158 1.6836 -0.6088
H -1.8172 -1.7458 2.0782
C -1.3145 2.2809 -1.0403
H 1.6300 -1.6587 -0.5202
H 1.1154 -3.1357 0.2981
O 2.5955 1.3925 -1.9909
H 1.6974 -0.4699 1.7491
H 0.2666 -0.4734 2.7820

Rotational constants (GHz): 0.854, 0.420, 0.303